## Calculated geometry (gas phase, Å, at the energy minimum)

41
C13H19N5O3S
C -1.429 1.027 1.007
H -0.949 1.469 3.042
H -4.707 1.874 3.061
H -0.219 0.736 -1.325
N 0.031 -2.976 1.049
O 3.205 -2.605 -3.515
C -0.332 -1.380 -0.995
H -4.222 1.016 0.795
H -0.027 -1.527 -3.138
C -1.359 2.002 2.177
H -2.640 3.246 3.386
C 0.196 0.036 -0.593
C -3.815 0.489 1.663
C 0.511 -1.766 -2.225
H -4.505 -0.324 1.890
H 2.200 0.857 -0.879
N 4.433 0.499 -2.486
H 1.878 -0.231 -3.002
H -1.766 1.579 0.122
H -2.064 -0.674 2.147
C 4.543 -0.776 -2.291
N 6.552 0.002 -2.285
H -0.656 2.797 1.931
H 0.249 -0.078 1.433
N 5.749 0.933 -2.471
H -3.398 0.911 3.727
C -0.138 -2.301 0.125
H -3.101 3.165 1.696
C 1.699 -0.105 -0.832
S 3.199 -1.960 -2.244
C 1.792 -0.888 -2.138
H -2.537 -0.761 0.461
H 2.129 -0.688 -0.013
H -1.393 -1.365 -1.236
C -2.728 2.569 2.535
H 0.729 -2.832 -2.247
O 5.778 -1.205 -2.152
O 3.354 -2.702 -1.038
C -3.724 1.456 2.837
C -2.443 -0.080 1.309
N -0.076 0.559 0.714

Structure: N#C[C@@H]1C[C@H](S(=O)(=O)c2nnno2)C[C@@H]1NC1CCCCC1